Bond dissociation enthalpy by substituent (computed, isolated molecules, 298.15 K, ±2 kJ/mol)

substituent,molecule,product,bond dissociation enthalpy (kJ/mol)
4-pyridyl,O=P(O)(O)OC(CO)c1ccncc1,O=P(O)(O)OC([CH]O)c1ccncc1 + [H],389
4-methylphenyl,Cc1ccc(C(CO)OP(=O)(O)O)cc1,Cc1ccc(C([CH]O)OP(=O)(O)O)cc1 + [H],391
ethyl,CCC(CO)OP(=O)(O)O,CCC([CH]O)OP(=O)(O)O + [H],399
carboxymethyl,O=C(O)CC(CO)OP(=O)(O)O,O=C(O)CC([CH]O)OP(=O)(O)O + [H],392
cyanomethyl,N#CCC(CO)OP(=O)(O)O,N#CCC([CH]O)OP(=O)(O)O + [H],390
2-oxopropyl,CC(=O)CC(CO)OP(=O)(O)O,CC(=O)CC([CH]O)OP(=O)(O)O + [H],384
isopropyl,CC(C)C(CO)OP(=O)(O)O,CC(C)C([CH]O)OP(=O)(O)O + [H],391
silyl,O=P(O)(O)OC([SiH3])CO,O=P(O)(O)OC([SiH3])[CH]O + [H],395
chloromethyl,O=P(O)(O)OC(CO)CCl,O=P(O)(O)OC([CH]O)CCl + [H],391
ethynyl,C#CC(CO)OP(=O)(O)O,C#CC([CH]O)OP(=O)(O)O + [H],395
4-fluorophenyl,O=P(O)(O)OC(CO)c1ccc(F)cc1,O=P(O)(O)OC([CH]O)c1ccc(F)cc1 + [H],397
carboxy,O=C(O)C(CO)OP(=O)(O)O,O=C(O)C([CH]O)OP(=O)(O)O + [H],421

substituent,molecule,product,bond dissociation enthalpy (kJ/mol)
fluoro,CN(C)c1ccc(F)nc1,CN(C)c1[c]nc(F)cc1 + [H],445
nitro,CN(C)c1ccc([N+](=O)[O-])nc1,CN(C)c1[c]nc([N+](=O)[O-])cc1 + [H],442
acetoxy,CC(=O)Oc1ccc(N(C)C)cn1,CC(=O)Oc1ccc(N(C)C)[c]n1 + [H],443
vinyl,C=Cc1ccc(N(C)C)cn1,C=Cc1ccc(N(C)C)[c]n1 + [H],434
aminomethyl,CN(C)c1ccc(CN)nc1,CN(C)c1[c]nc(CN)cc1 + [H],436
carbamoyl,CN(C)c1ccc(C(N)=O)nc1,CN(C)c1[c]nc(C(N)=O)cc1 + [H],440
benzyl,CN(C)c1ccc(Cc2ccccc2)nc1,CN(C)c1[c]nc(Cc2ccccc2)cc1 + [H],437
carboxy,CN(C)c1ccc(C(=O)O)nc1,CN(C)c1[c]nc(C(=O)O)cc1 + [H],445
phenyl,CN(C)c1ccc(-c2ccccc2)nc1,CN(C)c1[c]nc(-c2ccccc2)cc1 + [H],435
isopropyl,CC(C)c1ccc(N(C)C)cn1,CC(C)c1ccc(N(C)C)[c]n1 + [H],435
methoxy,COc1ccc(N(C)C)cn1,COc1ccc(N(C)C)[c]n1 + [H],445
acetyl,CC(=O)c1ccc(N(C)C)cn1,CC(=O)c1ccc(N(C)C)[c]n1 + [H],438

substituent,molecule,product,bond dissociation enthalpy (kJ/mol)
acetamido,CC(=O)Nc1cnc(S(C)(=O)=O)nc1,CC(=O)Nc1[c]nc(S(C)(=O)=O)nc1 + [H],445
ethyl,CCc1cnc(S(C)(=O)=O)nc1,CCc1[c]nc(S(C)(=O)=O)nc1 + [H],449
formyl,CS(=O)(=O)c1ncc(C=O)cn1,CS(=O)(=O)c1n[c]c(C=O)cn1 + [H],451
acetyl,CC(=O)c1cnc(S(C)(=O)=O)nc1,CC(=O)c1[c]nc(S(C)(=O)=O)nc1 + [H],447
fluoro,CS(=O)(=O)c1ncc(F)cn1,CS(=O)(=O)c1n[c]c(F)cn1 + [H],455
H,CS(=O)(=O)c1ncccn1,CS(=O)(=O)c1n[c]ccn1 + [H],451
isopropyl,CC(C)c1cnc(S(C)(=O)=O)nc1,CC(C)c1[c]nc(S(C)(=O)=O)nc1 + [H],446
mercapto,CS(=O)(=O)c1ncc(S)cn1,CS(=O)(=O)c1n[c]c(S)cn1 + [H],450
cyclopropyl,CS(=O)(=O)c1ncc(C2CC2)cn1,CS(=O)(=O)c1n[c]c(C2CC2)cn1 + [H],448
bromo,CS(=O)(=O)c1ncc(Br)cn1,CS(=O)(=O)c1n[c]c(Br)cn1 + [H],456
methylthio,CSc1cnc(S(C)(=O)=O)nc1,CSc1[c]nc(S(C)(=O)=O)nc1 + [H],446
tert-butyl,CC(C)(C)c1cnc(S(C)(=O)=O)nc1,CC(C)(C)c1[c]nc(S(C)(=O)=O)nc1 + [H],443